Computed conformers (gas phase, atoms numbered as in the SMILES, hydrogens last, from a machine-learned potential, ±0.4 kJ/mol)

CSCOC[S@](C)=O:

conformer	shape	relative energy (kJ/mol)
1	C1-S2-C3-O4 -66°; S2-C3-O4-C5 -72°; C3-O4-C5-S6 -85°; O4-C5-S6-C7 -68°	0.0
2	C1-S2-C3-O4 72°; S2-C3-O4-C5 -166°; C3-O4-C5-S6 90°; O4-C5-S6-C7 59°	3.0

CC(C)(C)c1nccc(C#N)n1:

conformer	shape	relative energy (kJ/mol)
1	C1-C2-C5-N6 0°	0.0
2	C1-C2-C5-N6 -86°	0.9

C=C[C@H](OC(=O)CC#N)S(C)(=O)=O:

conformer	shape	relative energy (kJ/mol)
1	C1-C2-C3-O4 0°; C2-C3-O4-C5 139°; C3-O4-C5-O6 -13°; O4-C5-C7-C8 -22°; C2-C3-S10-C11 62°	0.0
2	C1-C2-C3-O4 -150°; C2-C3-O4-C5 144°; C3-O4-C5-O6 -16°; O4-C5-C7-C8 -25°; C2-C3-S10-C11 56°	5.2
3	C1-C2-C3-O4 -2°; C2-C3-O4-C5 137°; C3-O4-C5-O6 -12°; O4-C5-C7-C8 170°; C2-C3-S10-C11 57°	6.6
4	C1-C2-C3-O4 -123°; C2-C3-O4-C5 165°; C3-O4-C5-O6 -10°; O4-C5-C7-C8 166°; C2-C3-S10-C11 -123°	10.9